Tautomers, computed (isolated molecules, 298.15 K, ±2 kJ/mol)

{"tautomer_a": "C#CC(N)C(=O)NCC1CC1", "tautomer_b": "C#CC(N)C(O)=NCC1CC1", "delta_h_a_to_b_kj_per_mol": 58.2, "delta_g_a_to_b_kj_per_mol": 60.9}
{"tautomer_a": "C#CC(N)C(=O)NCC1CC1", "tautomer_b": "C#CC(=N)C(O)NCC1CC1", "delta_h_a_to_b_kj_per_mol": 80.9, "delta_g_a_to_b_kj_per_mol": 82.5}
{"tautomer_a": "C#CC(N)C(=O)NCC1CC1", "tautomer_b": "C#CC(N)=C(O)NCC1CC1", "delta_h_a_to_b_kj_per_mol": 52.9, "delta_g_a_to_b_kj_per_mol": 55.5}
{"tautomer_a": "O=C1CCC(Cl)CC1C1CC1", "tautomer_b": "OC1=CCC(Cl)CC1C1CC1", "delta_h_a_to_b_kj_per_mol": 40.2, "delta_g_a_to_b_kj_per_mol": 40.7}
{"tautomer_a": "O=C1CCC(Cl)CC1C1CC1", "tautomer_b": "OC1=C(C2CC2)CC(Cl)CC1", "delta_h_a_to_b_kj_per_mol": 29.9, "delta_g_a_to_b_kj_per_mol": 29.9}
{"tautomer_a": "COc1ccc(CC(=O)ON=C[SiH3])cc1", "tautomer_b": "COc1ccc(C=C(O)ON=C[SiH3])cc1", "delta_h_a_to_b_kj_per_mol": 73.1, "delta_g_a_to_b_kj_per_mol": 72.6}
{"tautomer_a": "CC(=O)Oc1ccc(OC(C)=O)[nH]1", "tautomer_b": "C=C(O)Oc1ccc(OC(C)=O)[nH]1", "delta_h_a_to_b_kj_per_mol": 109.8, "delta_g_a_to_b_kj_per_mol": 111.0}
{"tautomer_a": "CC(=O)Oc1ccc(OC(C)=O)[nH]1", "tautomer_b": "C=C(O)Oc1ccc(OC(=C)O)[nH]1", "delta_h_a_to_b_kj_per_mol": 224.2, "delta_g_a_to_b_kj_per_mol": 229.3}